Calculated enthalpies of homolysis of C#CCC=CCCN (isolated molecules, 298.15 K, from a machine-learned potential, ±0.5 kcal/mol)

| bond | radicals formed | enthalpy of homolysis (kcal/mol) |
| --- | --- | --- |
| C-H | [C]#CCC=CCCN + [H] | 133.3 |
| C-C | [C]#C + [CH2]C=CCCN | 110.3 |
| C-H | C#CC[C]=CCCN + [H] | 110.0 |
| C-H | C#CCC=[C]CCN + [H] | 108.8 |
| C-C | [CH]=CCC#C + [CH2]CN | 102.7 |
| N-H | C#CCC=CCC[NH] + [H] | 100.4 |
| C-H | C#CCC=CC[CH]N + [H] | 91.8 |
| C-C | C#C[CH2] + [CH]=CCCN | 89.9 |
| C-H | C#CCC=C[CH]CN + [H] | 87.1 |
| C-N | C#CCC=CC[CH2] + [NH2] | 86.5 |
| C-H | C#C[CH]C=CCCN + [H] | 78.7 |
| C-C | C#CCC=C[CH2] + [CH2]N | 68.6 |